# Vibrations of CC(C)(CNN)[C@@H](/C=N\O)[Si](C)(C)c1ncon1, C10H21N5O2Si (calculated, gas phase, harmonic)

Harmonic vibrations (cm^-1): 23, 46, 53, 63, 77, 90, 107, 130, 140, 149, 159, 172, 188, 198, 201, 210, 230, 238, 244, 254, 292, 306, 326, 338, 346, 380, 406, 417, 447, 484, 519, 564, 628, 636, 685, 705, 717, 755, 767, 798, 830, 844, 847, 863, 871, 900, 906, 929, 942, 949, 957, 972, 977, 982, 1015, 1038, 1061, 1106, 1150, 1171, 1177, 1210, 1239, 1249, 1252, 1292, 1297, 1301, 1310, 1312, 1324, 1331, 1387, 1399, 1403, 1426, 1454, 1458, 1459, 1463, 1472, 1488, 1492, 1505, 1512, 1520, 1525, 1555, 1665, 1689, 2941, 3024, 3034, 3034, 3035, 3037, 3087, 3098, 3105, 3109, 3114, 3119, 3126, 3129, 3137, 3197, 3269, 3435, 3470, 3569, 3844
Zero-point energy: 8.795 eV
Entropy at 298.15 K (vibrations below 60 cm^-1 counted as 60): 632.3 J/(mol K)
Rotational constants (GHz): 0.472, 0.338, 0.287